**Enthalpies of isomers, calculated (gas phase, 298.15 K)**

C3H7NO4 (±0.4 kcal/mol)

isomer	ΔH relative to the lowest isomer listed (kcal/mol)
CON(CO)C(=O)O	36.3
NCOC(=O)C(O)O	1.7
O=C(O)[C@@H](O)NCO	0.0
O=C(O)[C@@H](CO)NO	34.3
O=C(O)N(O)CCO	29.2
CON[C@@H](O)C(=O)O	40.2
COCN(O)C(=O)O	38.2
CO[C@@H](NO)C(=O)O	42.9

C8H18N2 (±0.2 kcal/mol)

isomer	ΔH relative to the lowest isomer listed (kcal/mol)
NC[C@H]1CC[C@@H](CN)CC1	1.4
NC[C@H]1CC[C@H](CN)CC1	0.0

C12H15Br (±0.6 kcal/mol)

isomer	ΔH relative to the lowest isomer listed (kcal/mol)
Br[C@H]1CC[C@@H](c2ccccc2)CC1	0.0
Br[C@@H]1CCC[C@H](c2ccccc2)C1	0.0
Br[C@@H]1CC[C@H](Cc2ccccc2)C1	5.6
Br[C@@H]1CCC[C@@H]1Cc1ccccc1	4.7

C7H11NO (±0.19 kcal/mol)

isomer	ΔH relative to the lowest isomer listed (kcal/mol)
C#CCC[C@@H](N)[C@H]1CO1	0.0
C#CCC[C@@H](N)[C@@H]1CO1	0.5

C19H29N3O (±0.3 kcal/mol)

isomer	ΔH relative to the lowest isomer listed (kcal/mol)
CC(C)(C)[C@@H]1CC[C@@]2(C#N)CCC[C@H](CCc3cnc[nH]3)[C@@H]2O1	3.2
CC(C)(C)[C@@H]1CC[C@@]2(C#N)CCC[C@@H](CCc3cnc[nH]3)[C@@H]2O1	0.0
CC(C)(C)[C@@H]1CC[C@]2(C#N)CCC[C@@H](CCc3cnc[nH]3)[C@@H]2O1	7.9
CC(C)(C)[C@@H]1CC[C@@]2(C#N)CCC[C@@H](CCc3cnc[nH]3)[C@H]2O1	8.8

C10H11NO3 (±0.6 kcal/mol)

isomer	ΔH relative to the lowest isomer listed (kcal/mol)
CO/C=N/C(=O)COc1ccccc1	0.0
O=C(COc1ccccc1)/N=C/CO	2.4

C9H12O4 (±0.6 kcal/mol)

isomer	ΔH relative to the lowest isomer listed (kcal/mol)
C=C(C)C(=O)CCC(=O)OC(C)=O	0.0
COC(=O)[C@@H]1C[C@@H](C2CC2)C(=O)O1	13.8
CC(=O)O[C@@H]1C[C@@H](C2CC2)C(=O)O1	4.0

C11H15N5O2 (±0.3 kcal/mol)

isomer	ΔH relative to the lowest isomer listed (kcal/mol)
O=C(N[C@@]12CCN[C@@H]1CCCO2)c1cnncn1	0.0
O=C(N[C@@]12CCN[C@H]1CCCO2)c1cnncn1	2.1